Calculated bond strengths of C=CN1CCC(C2CC2)C1 (isolated molecules, 298.15 K, from a machine-learned potential, ±0.02 eV)

bond	radicals formed	bond dissociation enthalpy (eV)
C-N	vinyl radical, [CH]=C + C1CC(C2CC2)C[N]1	4.116
C-C	C=CN1C[CH]CC1 + [CH]1CC1	4.188
C-H	[CH]=CN1CCC(C2CC2)C1 + hydrogen atom, [H]	4.902
C-H	C=[C]N1CCC(C2CC2)C1 + hydrogen atom, [H]	4.614
C-H	C=CN1[CH]CC(C2CC2)C1 + hydrogen atom, [H]	3.855
C-H	C=CN1C[CH]C(C2CC2)C1 + hydrogen atom, [H]	4.245
C-H	C=CN1CC[C](C2CC2)C1 + hydrogen atom, [H]	4.098
C-H	C=CN1CCC([C]2CC2)C1 + hydrogen atom, [H]	4.627
C-H	C=CN1CCC(C2[CH]C2)C1 + hydrogen atom, [H]	4.722
C-H	C=CN1[CH]C(C2CC2)CC1 + hydrogen atom, [H]	3.850